Reaction energies (computed, isolated molecules, 298.15 K, ±3 kJ/mol):

reaction: type, heat of reaction (kJ/mol)
CCC1CCCC(OOC)C1 + [H][H] -> CCC1CCCC(O)C1 + CO: reduction of the peroxide with hydrogen, -281
CCC1CCCC(S(C)(=O)=O)C1 + ClCl -> CC(Cl)C1CCCC(S(C)(=O)=O)C1 + Cl: chlorination of a saturated carbon, -132
CCC1CCCC(SC)C1 + C -> CC + CSC1CCCC(C)C1: exchange of groups with methane, 9
CCC1CCCC([N+](=O)[O-])C1 + ClCl -> CCC1CC([N+](=O)[O-])CCC1Cl + Cl: chlorination of a saturated carbon, -131
CCC1CCCC(c2ccccc2)C1 + ClCl -> CCC1CCCC(c2cccc(Cl)c2)C1 + Cl: chlorination of the aromatic ring, -125
CN(C)C1CCCC(C(=O)OO)C1 + C -> CC1CCCC(N(C)C)C1 + O=COO: exchange of groups with methane, 46
CN(C)C1CCCC(C(F)(F)F)C1 + ClCl -> CN(C)C1CCCC(Cl)(C(F)(F)F)C1 + Cl: chlorination of a saturated carbon, -117
CN(C)C1CCCC(C(N)=O)C1 + ClCl -> CN(C)C1CC(Cl)CC(C(N)=O)C1 + Cl: chlorination of a saturated carbon, -134
CN(C)C1CCCC(CN)C1 + C -> CC1CCCC(N(C)C)C1 + CN: exchange of groups with methane, 18
CN(C)C1CCCC(N(C)C)C1 + ClCl -> CN(C)C1CCCC(Cl)(N(C)C)C1 + Cl: chlorination of a saturated carbon, -158
CN(C)C1CCCC(N)C1 + ClCl -> CN(C)C1CCC(Cl)C(N)C1 + Cl: chlorination of a saturated carbon, -138
CN(C)C1CCCC(O)C1 -> CN(C)C1CC=CCC1 + O: loss of water, 43